## Electron affinities of radicals, calculated (isolated molecules, 298.15 K, machine-learned potential, ±0.5 kcal/mol)

| radical | anion | electron affinity (kcal/mol) |
| --- | --- | --- |
| CCC[CH]C(=O)OC | CCC[CH-]C(=O)OC | 36.4 |
| O=C[C]1CCCSC1 | O=C[C-]1CCCSC1 | 43.4 |